Computed bond dissociation enthalpies (isolated molecules, 298.15 K, from a machine-learned potential, ±0.4 kcal/mol)

**ON=CC1CCC1**

bond: radicals formed, bond dissociation enthalpy (kcal/mol)
- N-O: hydroxyl radical ([OH]) + [N]=CC1CCC1, 61.3
- O-H: [O]N=CC1CCC1 + hydrogen atom ([H]), 83.6
- C-H: ON=C[C]1CCC1 + hydrogen atom ([H]), 84.7
- C-C: [CH]=NO + [CH]1CCC1, 97.7
- C-H: ON=CC1[CH]CC1 + hydrogen atom ([H]), 100.2
- C-H: ON=CC1C[CH]C1 + hydrogen atom ([H]), 100.3
- C-H: ON=[C]C1CCC1 + hydrogen atom ([H]), 103.2

**ON=CC1CO1**

- N-O: hydroxyl radical ([OH]) + [N]=CC1CO1, 62.8
- O-H: [O]N=CC1CO1 + hydrogen atom ([H]), 85.0
- C-H: ON=C[C]1CO1 + hydrogen atom ([H]), 94.2
- C-C: [CH]=NO + [CH]1CO1, 102.6
- C-H: ON=CC1[CH]O1 + hydrogen atom ([H]), 104.6
- C-H: ON=[C]C1CO1 + hydrogen atom ([H]), 107.2